Computed deprotonation enthalpies (isolated molecules, 298.15 K, from a machine-learned potential, ±3 kJ/mol):

CC(=O)Nc1cccc2ccc(C(C)C)cc12:

ion formed	atom	deprotonation enthalpy (kJ/mol)
CC(=O)[N-]c1cccc2ccc(C(C)C)cc12	N	1438.4
[CH2-]C(=O)Nc1cccc2ccc(C(C)C)cc12	C	1529.0

CC(=O)Nc1cccc2ccc(C(F)(F)F)cc12:

ion formed	atom	deprotonation enthalpy (kJ/mol)
CC(=O)[N-]c1cccc2ccc(C(F)(F)F)cc12	N	1410.2
[CH2-]C(=O)Nc1cccc2ccc(C(F)(F)F)cc12	C	1507.0

CC(=O)Nc1cccc2ccc(C(N)=O)cc12:

ion formed	atom	deprotonation enthalpy (kJ/mol)
CC(=O)[N-]c1cccc2ccc(C(N)=O)cc12	N	1411.5
CC(=O)Nc1cccc2ccc(C([NH-])=O)cc12	N	1449.0
[CH2-]C(=O)Nc1cccc2ccc(C(N)=O)cc12	C	1494.7